## Calculated geometry and vibrations (gas phase, Å, at the energy minimum)

### C[C@@]1(N)NC[C@@H]2C[C@H](Cl)[C@H](CN)N[C@H]2O1, C9H19ClN4O

34
C[C@@]1(N)NC[C@@H]2C[C@H](Cl)[C@H](CN)N[C@H]2O1
C -3.750 1.270 0.291
C -2.272 1.484 0.032
N -1.981 2.383 -1.074
N -1.659 2.061 1.209
C -0.199 2.004 1.172
C 0.317 0.609 0.839
C 1.838 0.569 0.704
C 2.320 -0.684 -0.040
Cl 2.850 -0.267 -1.717
C 1.206 -1.726 -0.105
C 1.614 -3.021 -0.789
N 2.857 -3.539 -0.225
N -0.000 -1.224 -0.744
C -0.350 0.144 -0.441
O -1.770 0.194 -0.298
H -4.215 0.848 -0.597
H -3.895 0.573 1.116
H -4.223 2.220 0.533
H -2.315 3.309 -0.845
H -2.464 2.062 -1.903
H -1.994 1.550 2.016
H 0.151 2.707 0.415
H 0.183 2.340 2.136
H -0.005 -0.074 1.632
H 2.189 1.459 0.180
H 2.289 0.585 1.697
H 3.202 -1.107 0.432
H 0.988 -1.972 0.939
H 0.819 -3.745 -0.620
H 1.674 -2.845 -1.869
H 2.931 -4.531 -0.397
H 3.652 -3.111 -0.682
H 0.078 -1.343 -1.745
H -0.067 0.821 -1.253

Harmonic vibrations (cm^-1): 29, 71, 81, 133, 157, 181, 209, 239, 245, 246, 270, 280, 290, 322, 337, 357, 404, 473, 497, 503, 514, 532, 535, 577, 626, 670, 715, 755, 810, 819, 840, 861, 876, 886, 920, 949, 978, 996, 1020, 1044, 1062, 1075, 1090, 1109, 1115, 1125, 1154, 1178, 1187, 1203, 1206, 1237, 1247, 1269, 1300, 1306, 1314, 1322, 1330, 1352, 1365, 1371, 1386, 1388, 1408, 1414, 1428, 1439, 1483, 1484, 1494, 1496, 1506, 1517, 1522, 1633, 1667, 3003, 3011, 3025, 3034, 3046, 3047, 3052, 3094, 3100, 3102, 3126, 3130, 3143, 3509, 3510, 3528, 3544, 3597, 3604
Zero-point energy: 787.4 kJ/mol
Entropy at 298.15 K (vibrations below 60 cm^-1 counted as 60): 501.9 J/(mol K)
Rotational constants (GHz): 1.088, 0.309, 0.289

### CP(C)[C@@H](c1cnncc1C(=O)O)[C@H](F)OCNC1CCCC1, C15H23FN3O3P

46
CP(C)[C@@H](c1cnncc1C(=O)O)[C@H](F)OCNC1CCCC1
C 2.895 0.886 2.830
P 1.282 0.355 2.122
C 0.364 1.929 2.329
C 1.794 0.501 0.321
C 2.798 -0.575 0.001
C 2.521 -1.914 0.328
N 3.342 -2.935 0.115
N 4.538 -2.715 -0.435
C 4.868 -1.475 -0.768
C 4.036 -0.362 -0.591
C 4.487 0.968 -1.084
O 3.763 1.876 -1.407
O 5.827 1.048 -1.162
C 0.631 0.422 -0.657
F -0.096 1.614 -0.568
O -0.171 -0.643 -0.363
C -1.156 -0.961 -1.377
N -2.335 -0.172 -1.351
C -3.090 -0.205 -0.096
C -4.197 0.840 -0.165
C -5.263 0.215 -1.080
C -5.060 -1.314 -0.964
C -3.887 -1.503 0.011
H 3.643 0.107 2.688
H 3.254 1.816 2.385
H 2.771 1.035 3.903
H 0.254 2.108 3.399
H -0.627 1.847 1.890
H 0.884 2.774 1.876
H 2.244 1.479 0.167
H 1.577 -2.168 0.788
H 5.846 -1.360 -1.211
H 6.025 1.922 -1.522
H 0.985 0.387 -1.694
H -0.677 -0.868 -2.354
H -1.397 -2.003 -1.185
H -2.115 0.785 -1.593
H -2.433 -0.052 0.766
H -3.838 1.807 -0.520
H -4.596 0.988 0.840
H -6.266 0.521 -0.789
H -5.113 0.537 -2.109
H -4.811 -1.734 -1.936
H -5.956 -1.822 -0.611
H -3.295 -2.392 -0.204
H -4.249 -1.598 1.036

Harmonic vibrations (cm^-1): 1, 11, 20, 28, 35, 45, 55, 70, 74, 102, 112, 129, 138, 169, 208, 212, 216, 222, 232, 249, 260, 280, 297, 312, 342, 372, 387, 402, 428, 488, 538, 543, 612, 615, 643, 650, 671, 674, 676, 694, 728, 745, 758, 778, 792, 820, 820, 832, 834, 860, 874, 898, 904, 916, 920, 940, 959, 966, 970, 973, 991, 999, 1029, 1030, 1040, 1071, 1075, 1115, 1143, 1163, 1177, 1194, 1197, 1213, 1217, 1228, 1242, 1249, 1263, 1299, 1317, 1318, 1320, 1323, 1324, 1333, 1342, 1355, 1358, 1369, 1387, 1391, 1395, 1399, 1431, 1465, 1466, 1476, 1478, 1482, 1484, 1494, 1496, 1505, 1519, 1535, 1602, 1606, 1797, 3017, 3020, 3021, 3031, 3046, 3050, 3054, 3065, 3075, 3088, 3098, 3108, 3109, 3110, 3115, 3125, 3126, 3142, 3145, 3210, 3213, 3546, 3768
Zero-point energy: 995.8 kJ/mol
Entropy at 298.15 K (vibrations below 60 cm^-1 counted as 60): 691.8 J/(mol K)
Rotational constants (GHz): 0.432, 0.122, 0.116